Geometry (calculated, gas phase, Å, at the energy minimum)

25
C8H13BO3
H -0.4890 -1.7572 0.3159
C 0.6162 0.6667 -0.4153
O 0.4400 -1.6262 3.2474
H 0.2920 -1.0842 -3.4276
C 0.6235 -0.0129 0.9582
H 0.5627 0.7390 1.7449
H 1.6313 -1.0193 -1.4103
C -0.5186 -1.0101 1.1186
B 1.6636 1.8553 -0.5175
H -3.8165 -0.2176 0.2817
H 1.5715 -0.5321 1.1136
H -0.7572 0.3019 -2.7967
H 2.5813 3.2795 0.4135
C -0.4137 -1.7923 2.4120
O 1.9685 2.5651 0.6017
C -1.8680 -0.3509 1.0726
C 0.0800 -0.3683 -2.6462
H -2.7330 -1.5295 -0.4432
C 0.8077 -0.3190 -1.5281
H -2.0166 0.4723 1.7649
C -2.8597 -0.7191 0.2628
H 1.9628 1.6476 -2.4187
H -0.3634 1.1426 -0.5605
O 2.2390 2.2206 -1.6990
H -1.2044 -2.5517 2.5553
SMILES: C=C[C@H](C=O)C[C@H](C=C)B(O)O

26
C10H14O2
H 0.9944 -0.1001 -1.8287
H -0.7577 -1.9476 -0.1418
C 1.2199 0.7456 0.7752
H 0.9916 -1.8876 -0.1597
O 2.2663 0.4458 0.2425
H -2.0734 -0.1234 -1.6492
C -0.7434 -0.7664 3.1895
H 0.2550 2.6340 0.7953
H -1.8303 2.1731 -2.4124
C 0.0699 -0.6571 -1.6494
C 0.0946 -1.2762 -0.2558
C 0.9909 2.0962 1.3959
O -0.1233 -2.9039 -2.5104
H 1.9189 2.6580 1.4279
H -0.6299 -1.2785 4.1337
H 0.0067 1.9694 -2.4801
H -0.8693 0.3296 0.8326
H -1.6133 -0.1343 3.0662
H 1.0098 -1.5588 2.3581
C -1.0864 0.2813 -1.8540
H 0.5757 1.9863 2.3973
C -0.9653 1.5413 -2.2708
C 0.0088 -1.7247 -2.7235
C 0.1478 -0.9164 2.2110
H 0.0813 -1.3418 -3.7577
C 0.0606 -0.2438 0.8682
SMILES: C=C[C@H](C=O)C[C@@H](C=C)C(C)=O

30
C11H18O
H 2.7422 3.3204 -2.8252
C -0.4595 -0.4851 0.3179
H -2.1291 1.1313 1.8137
C 0.8770 1.5835 -0.4348
C 1.1643 2.0852 0.9663
H -1.5388 -2.3889 2.0290
C -2.4335 0.9974 0.7832
H -0.0375 2.0849 -0.7623
H 0.6005 -0.2210 -1.5448
C 0.6668 -2.7625 0.4296
H 0.4912 -3.8370 0.3829
H -2.0579 0.1197 -1.0764
C 2.0084 2.0616 -1.3042
H -3.3354 1.4985 0.4609
H 1.6463 -0.3846 -0.1409
C -1.7560 -2.5498 0.9709
H 2.9706 1.5901 -1.1313
H 1.4710 -2.5296 -0.2653
H -2.7033 -2.0628 0.7484
H -0.2568 -0.3103 1.3783
H -0.8692 -2.1704 -0.9409
H 1.0104 -2.5229 1.4379
C -0.6190 -2.0041 0.1136
H 0.9463 3.4958 -2.4241
O 1.5263 1.3906 1.8844
H 1.0580 3.1777 1.0953
C -1.7230 0.2354 -0.0475
C 0.7204 0.0672 -0.4961
C 1.8944 3.0111 -2.2316
H -1.8751 -3.6214 0.8132
SMILES: C=C[C@H](C=O)C[C@@H](C=C)C(C)C

25
C9H13NO2
C 0.9318 2.0050 1.5184
C 2.1222 2.6004 1.4928
H -1.4088 -0.6498 -0.7641
C 0.3504 1.2472 0.3633
H -0.4232 0.3571 -2.5231
C 0.0621 -0.2143 0.7625
H 2.7436 2.5732 0.6079
H 0.3311 2.0444 2.4220
C 0.5564 -1.1277 -1.5010
C -0.9454 1.8777 -0.0830
C -0.4816 -1.0815 -0.3834
H -1.5868 2.2781 0.7235
O 1.5698 -1.7950 -1.4029
H 0.9911 -0.6539 1.1285
H 2.5067 3.1223 2.3565
H 1.0412 1.2645 -0.4809
O -1.3198 1.9254 -1.2330
H -0.6554 -0.2348 1.5867
C -0.7585 -2.4694 0.1107
C -1.9843 -2.9734 0.2352
H 0.1128 -3.0557 0.3762
H 0.9839 -0.2913 -3.2892
N 0.2644 -0.3754 -2.5926
H -2.8596 -2.4000 -0.0423
H -2.1442 -3.9729 0.6114
SMILES: C=C[C@H](C=O)C[C@H](C=C)C(N)=O